# Computed reaction thermochemistry (isolated molecules, 298.15 K, from a machine-learned potential, ±3 kJ/mol)

reaction	ΔH (kJ/mol)	ΔG (kJ/mol)
O=C(O)C(=O)CC1CO1 + hydroxylamine, NO ⇌ O=C(O)C(CC1CO1)=NO + water, O	-57.7	-50.3
O=C(O)C(=O)CCCO + methylamine, CN ⇌ CN=C(CCCO)C(=O)O + water, O	-21.7	-17.0
O=C(O)C(=O)CCO + methylamine, CN ⇌ CN=C(CCO)C(=O)O + water, O	-22.8	-17.6
O=C(O)C(=O)C[SiH3] + methanol, CO ⇌ COC(O)(C[SiH3])C(=O)O	-37.1	17.1
O=C(O)CB(O)O + methane, C ⇌ CCB(O)O + formic acid, O=CO	64.7	54.5
O=C(O)CC(=O)CF + chlorine, ClCl ⇌ O=C(O)C(Cl)C(=O)CF + hydrogen chloride, Cl	-90.1	-86.8